## Enthalpies of isomers, calculated (isolated molecules, 298.15 K, from a machine-learned potential, ±0.01 eV)

### C15H17F3O3S2

isomer: relative enthalpy (eV)
O=C[C@H]1C[C@H](CCSc2cccc(O)c2)CS[C@@H]1OC(F)(F)F: 0.000
O=C[C@H]1C[C@@H](CCSc2cccc(O)c2)CS[C@H]1OC(F)(F)F: 0.102
O=C[C@H]1C[C@H](CCSc2cccc(O)c2)CS[C@H]1OC(F)(F)F: 0.133
O=C[C@H]1C[C@@H](CCSc2cccc(O)c2)CS[C@@H]1OC(F)(F)F: 0.185

### C8H13NO2

C=CCC/C(=N/C)OC(C)=O: 0.000
C=CCC/C(=N\C)OC(C)=O: 0.129

### C6H7F2NO4

COC(=O)CC(=O)O/N=C/C(F)F: 0.000
COC(=O)CC(=O)O/N=C\C(F)F: 0.090